## Computed vibrations (isolated molecules, harmonic)

### CO/C=C/C=C/C(F)F, C6H8F2O

Frequencies (harmonic, cm-1): 53, 70, 94, 149, 223, 232, 268, 317, 373, 406, 490, 525, 603, 663, 818, 866, 948, 980, 1003, 1074, 1076, 1168, 1184, 1185, 1208, 1245, 1278, 1320, 1329, 1368, 1370, 1432, 1479, 1505, 1515, 1679, 1718, 3029, 3097, 3100, 3139, 3169, 3181, 3192, 3200
Zero-point energy: 83.4 kcal/mol
Entropy at 298.15 K (vibrations below 60 cm^-1 counted as 60): 407.7 J/(mol K)
Rotational constants (GHz): 5.713, 0.468, 0.465

### CO/C=C\C=C/C(F)F, C6H8F2O

Frequencies (harmonic, cm-1): 26, 42, 48, 109, 167, 178, 235, 350, 405, 428, 500, 585, 619, 755, 761, 799, 929, 943, 1011, 1034, 1078, 1127, 1168, 1170, 1185, 1227, 1266, 1302, 1363, 1371, 1422, 1470, 1502, 1508, 1513, 1667, 1714, 3029, 3101, 3126, 3162, 3166, 3180, 3197, 3218
Zero-point energy: 83.1 kcal/mol
Entropy at 298.15 K (vibrations below 60 cm^-1 counted as 60): 417.5 J/(mol K)
Rotational constants (GHz): 5.684, 0.517, 0.514

### CO/C=C\C=C\C(F)F, C6H8F2O

Frequencies (harmonic, cm-1): 36, 48, 82, 112, 168, 174, 228, 305, 391, 417, 494, 543, 599, 732, 768, 861, 930, 970, 1002, 1070, 1075, 1152, 1166, 1181, 1185, 1218, 1273, 1303, 1323, 1370, 1405, 1448, 1493, 1507, 1514, 1680, 1719, 3029, 3100, 3102, 3161, 3165, 3167, 3180, 3204
Zero-point energy: 83.0 kcal/mol
Entropy at 298.15 K (vibrations below 60 cm^-1 counted as 60): 417.8 J/(mol K)
Rotational constants (GHz): 4.747, 0.501, 0.495

### CS[C@H]1CCCCOC1, C7H14OS

Frequencies (harmonic, cm-1): 64, 93, 152, 160, 180, 242, 278, 306, 355, 385, 393, 476, 568, 740, 779, 807, 832, 876, 916, 926, 971, 976, 998, 1018, 1048, 1091, 1113, 1152, 1179, 1203, 1245, 1257, 1277, 1309, 1329, 1351, 1364, 1371, 1391, 1398, 1404, 1418, 1478, 1489, 1490, 1492, 1496, 1510, 1518, 3000, 3012, 3022, 3036, 3036, 3042, 3046, 3071, 3082, 3084, 3092, 3097, 3132, 3145
Zero-point energy: 128.3 kcal/mol
Entropy at 298.15 K (vibrations below 60 cm^-1 counted as 60): 407.9 J/(mol K)
Rotational constants (GHz): 2.720, 0.843, 0.701